**Enthalpies of isomers, computed (isolated molecules, 298.15 K)**

**C12H16N8O2S2 (±0.015 eV)**

isomer: ΔH relative to the lowest isomer listed (eV)
- NC[C@@H](c1cccs1)c1[nH]nnc1/N=N/[C@@H]1O[C@H](C(N)=O)[C@H](N)S1: 0.000
- NC[C@@H](c1cccs1)c1[nH]nnc1/N=N/[C@@H]1O[C@@H](C(N)=O)[C@@H](N)S1: 0.082
- NC[C@@H](c1cccs1)c1[nH]nnc1/N=N/[C@@H]1O[C@H](C(N)=O)[C@@H](N)S1: 0.143
- NC[C@@H](c1cccs1)c1[nH]nnc1/N=N/[C@@H]1O[C@@H](C(N)=O)[C@H](N)S1: 0.162

**C12H16O (±0.01 eV)**

- C#C[C@@H](C=C)OC/C=C/C1CCC1: 0.000
- C#C[C@@H](C=C)OC/C=C\C1CCC1: 0.094

**C17H25N3O3 (±0.04 eV)**

- CC(C)(C)[C@@]1(C)CCO[C@@H]2[C@H]1C[C@H]2C(=O)Nc1cnc(O)cn1: 0.000
- NC(=O)[C@@H]1C[C@@H]2C[C@@H](C(=O)[C@@]34CC[C@@H]3C[C@@H](/C=N\O)N4)C[C@@H]2C1: 1.174
- CO[C@@H]1CCC[C@@H]2CC[C@H](C(=O)c3cccnn3)N(CCO)[C@H]21: 1.509

**C6H8N2 (±0.016 eV)**

- Cc1cccnc1N: 0.000
- Cc1ncccc1N: 0.216
- Cc1cnc(C)nc1: 0.279
- CCc1cncnc1: 0.523
- CCc1cnccn1: 0.624
- Cc1ccc(C)nn1: 1.185